**Calculated conformers (isolated molecules, atoms numbered as in the SMILES, hydrogens last, from a machine-learned potential, ±0.1 kcal/mol)**

COC(=O)/C=N\C(=O)CC(N)=O

conformer: shape, relative energy (kcal/mol)
1: C1-O2-C3-O4 0°; O2-C3-C5-N6 174°; C5-N6-C7-O8 -95°; N6-C7-C9-C10 -143°; C7-C9-C10-N11 -40°; hydrogen bond N11-H···O8 2.02 Å, 0.00
2: C1-O2-C3-O4 -2°; O2-C3-C5-N6 -166°; C5-N6-C7-O8 87°; N6-C7-C9-C10 167°; C7-C9-C10-N11 -67°; hydrogen bond N11-H···O4 2.15 Å, 1.14
3: C1-O2-C3-O4 2°; O2-C3-C5-N6 154°; C5-N6-C7-O8 -72°; N6-C7-C9-C10 -33°; C7-C9-C10-N11 -63°; hydrogen bond N11-H···O4 2.06 Å, 2.67

COC(=O)/C=N\C(=O)CCC(=O)O

1: C1-O2-C3-O4 -3°; O2-C3-C5-N6 -20°; C5-N6-C7-O8 -84°; N6-C7-C9-C10 168°; C7-C9-C10-C11 69°, 0.00
2: C1-O2-C3-O4 -1°; O2-C3-C5-N6 -168°; C5-N6-C7-O8 90°; N6-C7-C9-C10 162°; C7-C9-C10-C11 174°, 0.80
3: C1-O2-C3-O4 2°; O2-C3-C5-N6 161°; C5-N6-C7-O8 -80°; N6-C7-C9-C10 -41°; C7-C9-C10-C11 178°, 2.73
4: C1-O2-C3-O4 -5°; O2-C3-C5-N6 -19°; C5-N6-C7-O8 -80°; N6-C7-C9-C10 -159°; C7-C9-C10-C11 82°, 2.91

COC(=O)/C=N/C(=O)C[SiH3]

1: C1-O2-C3-O4 0°; O2-C3-C5-N6 -1°; C5-N6-C7-O8 -59°; N6-C7-C9-Si10 82°, 0.00
2: C1-O2-C3-O4 0°; O2-C3-C5-N6 2°; C5-N6-C7-O8 58°; N6-C7-C9-Si10 -87°, 0.00
3: C1-O2-C3-O4 1°; O2-C3-C5-N6 176°; C5-N6-C7-O8 55°; N6-C7-C9-Si10 -86°, 0.54
4: C1-O2-C3-O4 0°; O2-C3-C5-N6 0°; C5-N6-C7-O8 1°; N6-C7-C9-Si10 -180°, 3.46